**Geometry (computed, isolated molecules, Å, at the energy minimum)**

23
C11H10BrCl
C 0.8427 -1.6899 1.4362
Cl -1.0071 1.0976 -4.6243
C -1.3419 0.5619 -0.6868
C -0.8364 0.4561 -3.0247
H -1.8344 1.0488 0.1446
H 0.6897 -2.0531 -1.3650
H 1.7642 2.8303 1.9931
C 1.0859 0.8555 1.6038
H -2.0906 1.9559 -2.1474
C -1.4874 1.0787 -1.9665
H 1.6982 -1.6540 0.7766
C -0.5573 -0.5693 -0.4501
H 1.5514 0.8697 0.6238
H 0.4444 -1.1390 -3.6550
C 0.3669 -0.3644 1.9864
C 0.0826 -1.1732 -1.5295
Br 0.4848 2.1841 4.0528
C -0.4392 -1.1103 0.9326
H -1.3447 -1.5624 1.3168
H 0.8023 -2.5486 2.0880
C -0.0510 -0.6678 -2.8191
C 1.2213 1.9628 2.3294
H -0.0443 -0.3694 2.9845
SMILES: Clc1ccc([C@H]2C[C@H]2/C=C\Br)cc1

21
C6H11NO2S
H -3.4783 -0.8028 0.0066
O -1.7292 -0.3664 -1.7437
C 2.5310 -0.5517 -0.2632
C -0.9123 0.7080 0.2908
H -3.8408 0.8237 0.6306
C 1.0974 -0.5628 0.2210
H 0.7055 0.9432 1.7508
H 0.9712 -1.3242 0.9923
H 2.1948 0.0540 -2.1732
H 3.6588 0.4856 -1.6129
C -3.4841 -0.1707 0.8895
H 1.0509 1.5798 0.1267
O 0.2607 -0.9412 -0.8943
H -4.1351 -0.5997 1.6475
S -1.8467 -0.0773 1.6334
H 2.8135 -1.5768 -0.5219
H -1.3716 1.6569 0.0264
C -0.8879 -0.2263 -0.9025
H 3.1616 -0.2359 0.5695
N 2.6857 0.3973 -1.3578
C 0.5549 0.7873 0.6844
SMILES: CS[C@H]1C[C@H](CN)OC1=O

21
C6H11NO2S
H 2.1379 -0.5074 0.9627
H 0.4241 0.9013 0.8235
H -1.1397 1.6917 -2.3932
H 1.8202 -2.2037 0.4969
C -0.5839 1.6871 -1.4504
H -1.1352 1.2574 1.5876
C -0.7724 -1.5472 -0.1366
H 2.7522 -1.8332 1.9599
H -2.3096 0.8761 -0.4718
S 0.4587 -1.5451 2.3674
O -1.0521 -0.6251 -1.0892
H 0.9349 0.5259 -2.1382
N 0.8323 1.3787 -1.6036
C 1.9287 -1.5108 1.3276
O -0.5818 -2.6966 -0.3978
C -1.2346 0.6898 -0.5161
H -0.6830 2.6774 -1.0031
H -1.7186 -1.0743 1.6903
C -0.7512 -0.8648 1.2275
H 1.2964 2.1106 -2.1220
C -0.6234 0.6123 0.8785
SMILES: CS[C@H]1C[C@@H](CN)OC1=O